Reaction energies (computed, gas phase, 298.15 K, ±3 kJ/mol)

reaction: type | heat of reaction (kJ/mol) | Gibbs energy of reaction (kJ/mol) | log10 K
- C=C(C)C=CC(C=O)c1ccc(C)cc1 + [H][H] (hydrogen) -> Cc1ccc(C(C=O)C=CC(C)C)cc1: hydrogenation of the C=C bond | -104.5 | -69.1 | 12.1
- C=CC(Br)C=O + N (ammonia) -> C=CC(N)C=O + Br (hydrogen bromide): exchange of bromine for amino | 10.3 | 14.1 | -2.5
- C=CC(C#CC)C=O + CO (methanol) -> C=CC(C#CC)C(O)OC: addition of methanol to the carbonyl group | -56.2 | -0.7 | 0.1
- C=CC(C#N)C=O + Br (hydrogen bromide) -> CC(Br)C(C#N)C=O: addition of hydrogen bromide to the C=C bond | -75.3 | -29.1 | 5.1
- C=CC(C=C)C=O + O (water) -> C=CC(C=O)CCO: addition of water to the C=C bond | -45.1 | 3.4 | -0.6
- C=CC(C=O)C(=C)C + C=CC=C (1,3-butadiene) -> C=C(C)C(C=O)C1CC=CCC1: Diels-Alder reaction with 1,3-butadiene | -171.6 | -106.9 | 18.7
- C=CC(C=O)C(=O)O -> C=CCC=O + O=C=O (carbon dioxide): loss of carbon dioxide | -36.7 | -81.7 | 14.3
- C=CC(C=O)C(C)C + NO (hydroxylamine) -> C=CC(C=NO)C(C)C + O (water): oxime formation | -54.1 | -49.4 | 8.6
- C=CC(C=O)C(F)(F)F + C#N (hydrogen cyanide) -> C=CC(C(O)C#N)C(F)(F)F: addition of hydrogen cyanide to the carbonyl group | -60.1 | -10.4 | 1.8
- C=CC(C=O)C1CCC1 + C#N (hydrogen cyanide) -> C=CC(C(O)C#N)C1CCC1: addition of hydrogen cyanide to the carbonyl group | -54.9 | -6.2 | 1.1
- C=CC(C=O)C=COC(F)(F)F + [H][H] (hydrogen) -> C=CC(C=O)CCOC(F)(F)F: hydrogenation of the C=C bond | -127.5 | -89.2 | 15.6
- C=CC(C=O)C=O + OO (hydrogen peroxide) -> C=CC(C=O)C(=O)O + O (water): oxidation of the C(=O)-H group with hydrogen peroxide | -370.7 | -363.8 | 63.7